## Calculated proton affinities (gas phase, 298.15 K, from a machine-learned potential, ±2 kJ/mol)

### COC(=O)C1CC(C(=O)O)CCC1=O

ion formed	atom	proton affinity (kJ/mol)
COC(=[OH+])C1CC(C(=O)O)CCC1=O	O	893.4
COC(=O)C1CC(C(=O)O)CCC1=[OH+]	O	880.3
COC(=O)C1CC(C(O)=[OH+])CCC1=O	O	826.3

### COC(=O)C1CC(C(C)(C)C)CCC1=O

ion formed	atom	proton affinity (kJ/mol)
COC(=O)C1CC(C(C)(C)C)CCC1=[OH+]	O	899.6
COC(=[OH+])C1CC(C(C)(C)C)CCC1=O	O	899.5

### COC(=O)C1CC(C(N)=O)CCC1=O

ion formed	atom	proton affinity (kJ/mol)
COC(=[OH+])C1CC(C(N)=O)CCC1=O	O	908.9
COC(=O)C1CC(C(N)=O)CCC1=[OH+]	O	886.0
COC(=O)C1CC(C(N)=[OH+])CCC1=O	O	884.3